Computed reaction enthalpies from bond strengths (gas phase, 298.15 K, bond dissociation enthalpies in kcal/mol, ±0.6 kcal/mol)

CC(C)COc1cccc(CO)c1 + O -> CC(C)COO + OCc1ccccc1: ΔH 64.5 kcal/mol
  broken: O-C in CC(C)COc1cccc(CO)c1 102.2, O-H in O 118.6
  formed: O-O in CC(C)COO 43.8, C-H in OCc1ccccc1 112.5